# Dissociation curves, computed (isolated molecules, molecules kept rigid in the shapes that they have in contact, zero with the same shapes far apart, from a machine-learned potential, ±0.1 kcal/mol)

## COCC(F)F and F, O···H

| distance (Å) | energy (kcal/mol) |
| --- | --- |
| 1.26 | 0.2 |
| 1.46 | -7.8 |
| 1.66 | -9.4 |
| 1.86 | -8.6 |
| 2.06 | -7.2 |
| 2.36 | -5.0 |
| 2.66 | -3.3 |
| 3.16 | -1.6 |
| 3.66 | -0.8 |
| 4.66 | -0.2 |
| 5.66 | 0.0 |
| 7.66 | 0.0 |

## CCNC(N)=S and c1ccoc1, S···H

| distance (Å) | energy (kcal/mol) |
| --- | --- |
| 2.43 | -3.5 |
| 2.63 | -6.0 |
| 2.83 | -6.6 |
| 3.03 | -6.3 |
| 3.23 | -5.6 |
| 3.53 | -4.5 |
| 3.83 | -3.4 |
| 4.33 | -2.2 |
| 4.83 | -1.5 |
| 5.83 | -0.7 |
| 6.83 | -0.3 |
| 8.83 | -0.1 |

## C=CCC=N and FC(F)F, N···C

| distance (Å) | energy (kcal/mol) |
| --- | --- |
| 2.85 | -2.3 |
| 3.05 | -4.6 |
| 3.25 | -5.2 |
| 3.45 | -4.9 |
| 3.65 | -4.3 |
| 3.95 | -3.4 |
| 4.25 | -2.6 |
| 4.75 | -1.7 |
| 5.25 | -1.2 |
| 6.25 | -0.6 |
| 7.25 | -0.3 |
| 9.25 | -0.2 |